Electron affinities of radicals (calculated, isolated molecules, 298.15 K, ±0.4 kcal/mol)

radical	anion	electron affinity (kcal/mol)
CSC(CO)=N[O]	CSC(CO)=N[O-]	51.7
CCCCO[O]	CCCCO[O-]	29.3
[S]c1ccc(S)o1	[S-]c1ccc(S)o1	53.8